Computed conformers (gas phase, atoms numbered as in the SMILES, hydrogens last, machine-learned potential, ±0.4 kJ/mol)

CCC/C=C/C1CC1:

conformer: shape | relative energy (kJ/mol)
1: C1-C2-C3-C4 -179°; C2-C3-C4-C5 -117°; C4-C5-C6-C7 -93° | 0.00
2: C1-C2-C3-C4 64°; C2-C3-C4-C5 -119°; C4-C5-C6-C7 -94° | 0.12
3: C1-C2-C3-C4 177°; C2-C3-C4-C5 118°; C4-C5-C6-C7 -93° | 0.15
4: C1-C2-C3-C4 180°; C2-C3-C4-C5 -117°; C4-C5-C6-C7 33° | 3.26
5: C1-C2-C3-C4 -63°; C2-C3-C4-C5 119°; C4-C5-C6-C7 -33° | 3.47

CCC/C=C\C1CC1:

1: C1-C2-C3-C4 69°; C2-C3-C4-C5 -105°; C4-C5-C6-C7 -147° | 0.00
2: C1-C2-C3-C4 178°; C2-C3-C4-C5 112°; C4-C5-C6-C7 147° | 0.88
3: C1-C2-C3-C4 64°; C2-C3-C4-C5 104°; C4-C5-C6-C7 144° | 3.12
4: C1-C2-C3-C4 65°; C2-C3-C4-C5 -115°; C4-C5-C6-C7 -75° | 8.24
5: C1-C2-C3-C4 -177°; C2-C3-C4-C5 -116°; C4-C5-C6-C7 -77° | 8.82

CS(=O)(=O)[C@H]1CCCC[C@H]1C(=O)O[C@H]1C[C@H]2CN(CN)CO[C@@H]21:

1: C1-S2-C5-C6 130°; C9-C10-C11-O12 171°; C10-C11-O13-C14 169°; C11-O13-C14-C15 -172°; C17-N18-C19-N20 75°; S2 on C5 axial; C11 on C10 equatorial; C15 on C16 equatorial; C19 on N18 axial; C14 on C23 equatorial | 0.00
2: C1-S2-C5-C6 88°; C9-C10-C11-O12 83°; C10-C11-O13-C14 -179°; C11-O13-C14-C15 74°; C17-N18-C19-N20 74°; S2 on C5 equatorial; C11 on C10 axial; C15 on C16 equatorial; C19 on N18 axial; C14 on C23 equatorial | 11.24
3: C1-S2-C5-C6 -27°; C9-C10-C11-O12 -71°; C10-C11-O13-C14 176°; C11-O13-C14-C15 76°; C17-N18-C19-N20 -69°; S2 on C5 equatorial; C11 on C10 axial; C15 on C16 equatorial; C19 on N18 equatorial; C14 on C23 equatorial | 18.25
4: C1-S2-C5-C6 -31°; C9-C10-C11-O12 -69°; C10-C11-O13-C14 179°; C11-O13-C14-C15 77°; C17-N18-C19-N20 -66°; S2 on C5 equatorial; C11 on C10 axial; C15 on C16 equatorial; C19 on N18 equatorial; C14 on C23 equatorial | 18.91

CS(=O)(=O)[C@H]1CCN(S(C)(=O)=O)C1:

1: C1-S2-C5-C6 172°; C7-N8-S9-C10 70° | 0.00
2: C1-S2-C5-C6 69°; C7-N8-S9-C10 72° | 1.78
3: C1-S2-C5-C6 -179°; C7-N8-S9-C10 72° | 7.77
4: C1-S2-C5-C6 66°; C7-N8-S9-C10 74° | 10.66
5: C1-S2-C5-C6 -177°; C7-N8-S9-C10 -72° | 12.18

C[C@]1(C(=O)Nc2ccc3cccnc3c2)CCC[C@H]1O:

1: C1-C2-C3-O4 99°; C2-C3-N5-C6 179°; C3-N5-C6-C7 -178°; C18-C19-O20-H38 179°; hydrogen bond O20-H···O4 2.07 Å | 0.00
2: C1-C2-C3-O4 -94°; C2-C3-N5-C6 -177°; C3-N5-C6-C7 2°; C18-C19-O20-H38 -57°; hydrogen bond N5-H···O20 1.87 Å | 1.31
3: C1-C2-C3-O4 117°; C2-C3-N5-C6 178°; C3-N5-C6-C7 -1°; C18-C19-O20-H38 64°; hydrogen bond O20-H···O4 1.96 Å | 1.99
4: C1-C2-C3-O4 -93°; C2-C3-N5-C6 -175°; C3-N5-C6-C7 -177°; C18-C19-O20-H38 -57°; hydrogen bond N5-H···O20 1.87 Å | 3.32
5: C1-C2-C3-O4 116°; C2-C3-N5-C6 177°; C3-N5-C6-C7 -178°; C18-C19-O20-H38 64°; hydrogen bond O20-H···O4 1.96 Å | 4.46

C[C@]1(C(=O)Nc2ccc3cccnc3c2)CCC[C@@H]1O:

1: C1-C2-C3-O4 89°; C2-C3-N5-C6 177°; C3-N5-C6-C7 -2°; C18-C19-O20-H38 -178°; hydrogen bond O20-H···O4 2.13 Å | 0.00
2: C1-C2-C3-O4 -97°; C2-C3-N5-C6 -178°; C3-N5-C6-C7 -3°; C18-C19-O20-H38 63°; hydrogen bond N5-H···O20 1.99 Å | 1.68
3: C1-C2-C3-O4 -98°; C2-C3-N5-C6 -176°; C3-N5-C6-C7 178°; C18-C19-O20-H38 64°; hydrogen bond N5-H···O20 2.00 Å | 4.02
4: C1-C2-C3-O4 -103°; C2-C3-N5-C6 -179°; C3-N5-C6-C7 -179°; C18-C19-O20-H38 -50°; hydrogen bond N5-H···O20 2.07 Å | 4.77
5: C1-C2-C3-O4 107°; C2-C3-N5-C6 176°; C3-N5-C6-C7 6°; C18-C19-O20-H38 168° | 12.87